Bond dissociation enthalpy by substituent, calculated (gas phase, 298.15 K, ±2 kJ/mol):

substituent: molecule; product; bond dissociation enthalpy (kJ/mol)
- vinyl: C=CCC(=O)NCO; C=C[CH]C(=O)NCO + [H]; 344
- hydroxy: O=C(CO)NCO; O=C([CH]O)NCO + [H]; 353
- acetamido: CC(=O)NCC(=O)NCO; CC(=O)N[CH]C(=O)NCO + [H]; 355
- phenyl: O=C(Cc1ccccc1)NCO; O=C([CH]c1ccccc1)NCO + [H]; 360
- dimethylamino: CN(C)CC(=O)NCO; CN(C)[CH]C(=O)NCO + [H]; 370
- methylthio: CSCC(=O)NCO; CS[CH]C(=O)NCO + [H]; 371
- cyclopropyl: O=C(CC1CC1)NCO; O=C([CH]C1CC1)NCO + [H]; 381
- acetyl: CC(=O)CC(=O)NCO; CC(=O)[CH]C(=O)NCO + [H]; 381
- cyano: N#CCC(=O)NCO; N#C[CH]C(=O)NCO + [H]; 383
- methoxycarbonyl: COC(=O)CC(=O)NCO; COC(=O)[CH]C(=O)NCO + [H]; 389
- chloro: O=C(CCl)NCO; O=C([CH]Cl)NCO + [H]; 389
- carbamoyl: NC(=O)CC(=O)NCO; NC(=O)[CH]C(=O)NCO + [H]; 390
- methyl: CCC(=O)NCO; C[CH]C(=O)NCO + [H]; 390
- bromo: O=C(CBr)NCO; O=C([CH]Br)NCO + [H]; 393
- ethyl: CCCC(=O)NCO; CC[CH]C(=O)NCO + [H]; 394
- tert-butyl: CC(C)(C)CC(=O)NCO; CC(C)(C)[CH]C(=O)NCO + [H]; 398
- fluoro: O=C(CF)NCO; O=C([CH]F)NCO + [H]; 398
- nitro: O=C(C[N+](=O)[O-])NCO; O=C([CH][N+](=O)[O-])NCO + [H]; 403
- aminomethyl: NCCC(=O)NCO; NC[CH]C(=O)NCO + [H]; 404
- trifluoromethyl: O=C(CC(F)(F)F)NCO; O=C([CH]C(F)(F)F)NCO + [H]; 419

- mercapto: C#Cc1ccc(S)[nH]1; C#CC1=CC=C(S)[N]1 + [H]; 360
- 2-furyl: C#Cc1ccc(-c2ccco2)[nH]1; C#CC1=CC=C(c2ccco2)[N]1 + [H]; 360
- hydroxymethyl: C#Cc1ccc(CO)[nH]1; C#CC1=CC=C(CO)[N]1 + [H]; 374
- isopropyl: C#Cc1ccc(C(C)C)[nH]1; C#CC1=CC=C(C(C)C)[N]1 + [H]; 375
- tert-butyl: C#Cc1ccc(C(C)(C)C)[nH]1; C#CC1=CC=C(C(C)(C)C)[N]1 + [H]; 375
- ethyl: C#Cc1ccc(CC)[nH]1; C#CC1=CC=C(CC)[N]1 + [H]; 376
- dimethylphosphino: C#Cc1ccc(P(C)C)[nH]1; C#CC1=CC=C(P(C)C)[N]1 + [H]; 378
- aminomethyl: C#Cc1ccc(CN)[nH]1; C#CC1=CC=C(CN)[N]1 + [H]; 384
- H: C#Cc1ccc[nH]1; C#CC1=CC=C[N]1 + [H]; 389
- trifluoromethyl: C#Cc1ccc(C(F)(F)F)[nH]1; C#CC1=CC=C(C(F)(F)F)[N]1 + [H]; 394

- dimethylamino: CN(C)c1ccc2nc(C(C)(C)C)[nH]c2c1; CN(C)c1c[c]c2nc(C(C)(C)C)[nH]c2c1 + [H]; 477
- tert-butyl: CC(C)(C)c1ccc2nc(C(C)(C)C)[nH]c2c1; CC(C)(C)c1c[c]c2nc(C(C)(C)C)[nH]c2c1 + [H]; 477
- cyclopropyl: CC(C)(C)c1nc2ccc(C3CC3)cc2[nH]1; CC(C)(C)c1nc2[c]cc(C3CC3)cc2[nH]1 + [H]; 478
- mercapto: CC(C)(C)c1nc2ccc(S)cc2[nH]1; CC(C)(C)c1nc2[c]cc(S)cc2[nH]1 + [H]; 478
- aminomethyl: CC(C)(C)c1nc2ccc(CN)cc2[nH]1; CC(C)(C)c1nc2[c]cc(CN)cc2[nH]1 + [H]; 478
- vinyl: C=Cc1ccc2nc(C(C)(C)C)[nH]c2c1; C=Cc1c[c]c2nc(C(C)(C)C)[nH]c2c1 + [H]; 478
- methoxy: COc1ccc2nc(C(C)(C)C)[nH]c2c1; COc1c[c]c2nc(C(C)(C)C)[nH]c2c1 + [H]; 478
- H: CC(C)(C)c1nc2ccccc2[nH]1; CC(C)(C)c1nc2[c]cccc2[nH]1 + [H]; 478
- acetamido: CC(=O)Nc1ccc2nc(C(C)(C)C)[nH]c2c1; CC(=O)Nc1c[c]c2nc(C(C)(C)C)[nH]c2c1 + [H]; 479
- hydroxymethyl: CC(C)(C)c1nc2ccc(CO)cc2[nH]1; CC(C)(C)c1nc2[c]cc(CO)cc2[nH]1 + [H]; 479
- acetyl: CC(=O)c1ccc2nc(C(C)(C)C)[nH]c2c1; CC(=O)c1c[c]c2nc(C(C)(C)C)[nH]c2c1 + [H]; 479
- ethynyl: C#Cc1ccc2nc(C(C)(C)C)[nH]c2c1; C#Cc1c[c]c2nc(C(C)(C)C)[nH]c2c1 + [H]; 480
- chloro: CC(C)(C)c1nc2ccc(Cl)cc2[nH]1; CC(C)(C)c1nc2[c]cc(Cl)cc2[nH]1 + [H]; 480
- methoxycarbonyl: COC(=O)c1ccc2nc(C(C)(C)C)[nH]c2c1; COC(=O)c1c[c]c2nc(C(C)(C)C)[nH]c2c1 + [H]; 480
- fluoro: CC(C)(C)c1nc2ccc(F)cc2[nH]1; CC(C)(C)c1nc2[c]cc(F)cc2[nH]1 + [H]; 480
- carboxy: CC(C)(C)c1nc2ccc(C(=O)O)cc2[nH]1; CC(C)(C)c1nc2[c]cc(C(=O)O)cc2[nH]1 + [H]; 480
- formyl: CC(C)(C)c1nc2ccc(C=O)cc2[nH]1; CC(C)(C)c1nc2[c]cc(C=O)cc2[nH]1 + [H]; 480
- methylsulfonyl: CC(C)(C)c1nc2ccc(S(C)(=O)=O)cc2[nH]1; CC(C)(C)c1nc2[c]cc(S(C)(=O)=O)cc2[nH]1 + [H]; 481
- trifluoromethyl: CC(C)(C)c1nc2ccc(C(F)(F)F)cc2[nH]1; CC(C)(C)c1nc2[c]cc(C(F)(F)F)cc2[nH]1 + [H]; 481
- cyano: CC(C)(C)c1nc2ccc(C#N)cc2[nH]1; CC(C)(C)c1nc2[c]cc(C#N)cc2[nH]1 + [H]; 481